**Computed deprotonation enthalpies of CC(N)c1ccncc1 (gas phase, 298.15 K, machine-learned potential, ±2 kJ/mol)**

ion formed: atom, deprotonation enthalpy (kJ/mol)
- CC([NH-])c1ccncc1: N, 1605